Bond strengths of C=Cc1ccc(N(C)C)cc1 (calculated, isolated molecules, 298.15 K, from a machine-learned potential, ±0.5 kcal/mol)

bond	radicals formed	bond dissociation enthalpy (kcal/mol)
C-N	C=Cc1ccc([N]C)cc1 + [CH3] (methyl radical)	68.1
C-H	[CH2]N(C)c1ccc(C=C)cc1 + [H] (hydrogen atom)	89.9
C-N	C=Cc1cc[c]cc1 + C[N]C	95.0
C-H	C=[C]c1ccc(N(C)C)cc1 + [H] (hydrogen atom)	103.0
C-H	[CH]=Cc1ccc(N(C)C)cc1 + [H] (hydrogen atom)	110.9
C-H	C=Cc1c[c]c(N(C)C)cc1 + [H] (hydrogen atom)	111.3
C-H	C=Cc1[c]cc(N(C)C)cc1 + [H] (hydrogen atom)	112.4
C-C	[CH]=C (vinyl radical) + CN(C)c1cc[c]cc1	117.3